Electron affinities of radicals (computed, isolated molecules, 298.15 K, ±3 kJ/mol)

| radical | anion | electron affinity (kJ/mol) |
| --- | --- | --- |
| [CH2]C(=O)NCSc1cccc([Si](C)(C)C)c1C(C)C | [CH2-]C(=O)NCSc1cccc([Si](C)(C)C)c1C(C)C | 182.3 |
| CC(=O)[N]CSc1cccc([Si](C)(C)C)c1C(C)C | CC(=O)[N-]CSc1cccc([Si](C)(C)C)c1C(C)C | 301.6 |
| [CH2]C(=O)NCc1cccc(C(CN)C(CF)n2cnnn2)c1 | [CH2-]C(=O)NCc1cccc(C(CN)C(CF)n2cnnn2)c1 | 222.8 |
| CC(=O)[N]Cc1cccc(C(CN)C(CF)n2cnnn2)c1 | CC(=O)[N-]Cc1cccc(C(CN)C(CF)n2cnnn2)c1 | 336.9 |
| CC(=O)NCc1cccc(C(C[NH])C(CF)n2cnnn2)c1 | CC(=O)NCc1cccc(C(C[NH-])C(CF)n2cnnn2)c1 | 191.7 |
| CC(=O)[N]c1[nH]ccc1O | CC(=O)[N-]c1[nH]ccc1O | 199.6 |
| CC(=O)NC1=C(O)C=C[N]1 | CC(=O)Nc1[n-]ccc1O | 183.4 |
| CC(=O)Nc1[nH]ccc1[O] | CC(=O)Nc1[nH]ccc1[O-] | 140.7 |